Calculated bonds broken and formed (gas phase, 298.15 K, bond dissociation enthalpies in kJ/mol, machine-learned potential, ±2 kJ/mol)

COOCC(=O)CNC(C)=O + Cl → COOCC(=O)C(Cl)NC(C)=O + [H][H]
Broken: C-H in COOCC(=O)CNC(C)=O 338.5, Cl-H in Cl 431.1
Formed: C-Cl in COOCC(=O)C(Cl)NC(C)=O 263.7, H-H in [H][H] 435.4
ΔH = 769.6 - 699.1 = 70.5 kJ/mol

Clc1ccc(C2CCC2)cc1 + BrBr → Br + Clc1ccc(C2CCC2Br)cc1
Broken: H-C in Clc1ccc(C2CCC2)cc1 419.4, Br-Br in BrBr 192.5
Formed: H-Br in Br 364.7, C-Br in Clc1ccc(C2CCC2Br)cc1 307.5
ΔH = 611.9 - 672.2 = -60.3 kJ/mol

CC(=O)CNCC(C)C + O → CC(C)CNO + CC(C)=O
Broken: N-C in CC(=O)CNCC(C)C 320.9, O-H in O 496.4
Formed: N-O in CC(C)CNO 262.2, C-H in CC(C)=O 403.2
ΔH = 817.3 - 665.4 = 151.9 kJ/mol

NN1CC(C2CC2)CC1=O + OO → NO + O=C1CC(C2CC2)CN1O
Broken: N-N in NN1CC(C2CC2)CC1=O 317.9, O-O in OO 209.5
Formed: N-O in NO 265.9, N-O in O=C1CC(C2CC2)CN1O 292.2
ΔH = 527.4 - 558.1 = -30.7 kJ/mol